Calculated bonds broken and formed (isolated molecules, 298.15 K, bond dissociation enthalpies in kJ/mol, ±2 kJ/mol):

CC(=O)NC=CO[Si](C)(C)C + CCl → CNC(C)=O + C[Si](C)(C)OC=CCl; broken N-C in CC(=O)NC=CO[Si](C)(C)C 467.4, C-Cl in CCl 349.7; formed N-C in CNC(C)=O 394.4, C-Cl in C[Si](C)(C)OC=CCl 397.8; ΔH 817.1 - 792.2 = 24.9 kJ/mol